Enthalpies of isomers, calculated (isolated molecules, 298.15 K)

C9H15NO (±0.2 kcal/mol)

isomer: relative enthalpy (kcal/mol)
- CC(=O)N[C@H]1CCC=C[C@@H]1C: 0.0
- CC(=O)N[C@H]1CCC=C[C@H]1C: 0.3

C13H17NO2S2 (±0.3 kcal/mol)

- O=C(Nc1ccsc1)[C@]1(S)C[C@@H]2CCC[C@H]2CO1: 0.0
- O=C(Nc1ccsc1)[C@]1(S)C[C@@H]2CCC[C@@H]2CO1: 0.2
- O=C(Nc1ccsc1)[C@]1(S)C[C@H]2CCC[C@H]2CO1: 1.4
- O=C(Nc1ccsc1)[C@]1(S)C[C@H]2CCC[C@@H]2CO1: 1.8

C10H12S (±0.5 kcal/mol)

- C[C@H]1SCCc2ccccc21: 0.0
- c1ccc2c(c1)CCCCS2: 0.9
- c1ccc2c(c1)CCSCC2: 1.6
- CSC1Cc2ccccc2C1: 2.3
- C=Cc1c(C)cccc1SC: 18.4
- C#Cc1ccc(C(C)(C)C)s1: 42.0
- C#Cc1cscc1C(C)(C)C: 42.3
- c1cc(C2CC2)sc1C1CC1: 48.5

C7H14ClN3O3 (±0.2 kcal/mol)

- CC[C@H]1[C@H](CO)[C@@H](N)N[C@@]1(Cl)[N+](=O)[O-]: 0.0
- CC[C@H]1[C@H](CO)[C@H](N)N[C@@]1(Cl)[N+](=O)[O-]: 0.1
- CC[C@H]1[C@@H](CO)[C@H](N)N[C@]1(Cl)[N+](=O)[O-]: 1.5
- CC[C@H]1[C@@H](CO)[C@H](N)N[C@@]1(Cl)[N+](=O)[O-]: 3.0

C12H17NOSi (±0.2 kcal/mol)

- C[Si](C)(C)/C=C/C=N/Oc1ccccc1: 0.0
- C[Si](C)(C)/C=C/C=N\Oc1ccccc1: 1.0
- C[Si](C)(C)/C=C\C=N\Oc1ccccc1: 2.0
- C[Si](C)(C)/C=C\C=N/Oc1ccccc1: 3.3

C7H12O3 (±0.2 kcal/mol)

- O=C[C@H]1CCC[C@@H](CO)O1: 0.0
- O=C[C@H]1CCC[C@H](CO)O1: 0.9